Reaction enthalpies from bond strengths (computed, isolated molecules, 298.15 K, bond dissociation enthalpies in kJ/mol, from a machine-learned potential, ±3 kJ/mol)

c1ccc(CC2CC2Oc2ccccc2)cc1 + Br (hydrogen bromide) → Brc1ccccc1 (bromobenzene) + CC1CC1Oc1ccccc1; broken C-C in c1ccc(CC2CC2Oc2ccccc2)cc1 421.2, Br-H in Br (hydrogen bromide) 364.7; formed C-Br in Brc1ccccc1 (bromobenzene) 343.3, C-H in CC1CC1Oc1ccccc1 411.0; ΔH 785.9 - 754.3 = 31.6 kJ/mol

O=C(O)C(CC1CC1)c1ccc([N+](=O)[O-])cc1 + C (methane) → CC(=O)O (acetic acid) + O=[N+]([O-])c1ccc(CCC2CC2)cc1; broken C-C in O=C(O)C(CC1CC1)c1ccc([N+](=O)[O-])cc1 328.7, C-H in C (methane) 438.0; formed C-C in CC(=O)O (acetic acid) 392.3, C-H in O=[N+]([O-])c1ccc(CCC2CC2)cc1 365.9; ΔH 766.7 - 758.2 = 8.5 kJ/mol